Geometry, calculated (gas phase, Å, at the energy minimum)

24
C9H11FO2S
C 1.1206 0.4366 2.5097
H -2.0330 1.0001 0.3446
H 0.7155 1.7448 -1.8892
H -1.7622 -1.3400 -2.3374
F 1.0077 2.6840 3.1750
C 0.7670 0.6611 -1.9078
C -1.1599 0.8386 0.9618
H -1.0839 -2.4735 0.7403
H 1.0533 -1.5794 1.7919
H 2.3285 -0.9402 -2.7152
C -1.0900 -1.5541 0.1562
O -0.2837 -1.8259 -0.9905
C -0.6992 -1.1755 -2.1544
C -0.5590 -0.4172 0.9853
H -1.0931 2.8744 1.6936
H 1.1629 0.2978 -0.9622
O -0.5553 0.2179 -2.1112
C 0.5800 -0.6065 1.7675
H 2.0017 0.3065 3.1201
C 0.4955 1.6698 2.4592
H -0.0969 -1.5990 -2.9579
H -2.1171 -1.3484 -0.1562
S 1.9397 0.2333 -3.2247
C -0.6390 1.8947 1.7013

Structure: Fc1ccc(COCOCS)cc1

18
C6H9ClO2
C -0.0467 0.0732 0.3210
H -0.0876 0.1266 2.4641
H -1.5622 1.6276 0.2057
O 1.5528 1.5955 -0.6808
Cl 2.0583 -0.7018 -2.7910
O -0.4001 0.1649 -2.8497
H 0.4644 1.6388 1.7283
H -2.0993 0.1193 0.9528
H 1.5422 0.2476 1.7863
C -1.4978 0.5417 0.1480
C 0.7823 0.6777 -0.7952
C 0.5882 0.0866 -2.2006
H -1.9165 0.2192 -0.8032
H 1.0468 -1.8117 0.3257
H -0.5714 -1.8872 1.0278
C 0.5054 0.5544 1.6563
C 0.0226 -1.4531 0.2246
H -0.3812 -1.8193 -0.7200

Structure: CC(C)(C)C(=O)C(=O)Cl

25
C9H15Br
H 1.6542 4.2613 -0.6713
C -0.3853 -1.1241 1.1394
C 0.7019 1.0497 0.2750
H 0.3727 3.0463 1.0906
C -0.2492 -1.8651 -0.1901
H -1.2913 -1.4671 1.6424
H 0.6937 -1.5810 -0.6658
H -0.8324 3.9028 -0.9302
Br 2.3884 0.6557 1.2187
H 0.8592 0.6160 -0.7111
C -1.1800 -4.1686 -0.5194
H 0.4536 -1.3862 1.7862
H 0.5219 -3.7611 0.6200
H -1.1489 -5.2330 -0.3382
C 0.5450 2.5300 0.1555
H -1.0569 -1.5722 -0.8661
H -1.3574 0.6545 0.4193
H -1.9816 -3.7926 -1.1420
H -0.5674 0.8516 1.9758
C -0.2668 -3.3488 -0.0014
C -0.4617 0.3903 0.9919
H 1.9651 2.6841 -1.5256
H -0.5043 2.3338 -1.7928
C -0.1764 3.0560 -1.0589
C 1.3039 3.2676 -0.9019

Structure: C=CCCC[C@H](Br)C1CC1

26
C10H14O2
H 5.1376 2.6639 -2.1526
H 4.4176 1.0531 -2.0834
H -4.1265 -3.5644 4.0062
O -1.5549 -1.4738 2.4497
H 1.4098 1.9108 -2.7383
O -3.4559 -2.6624 2.3366
C 3.0727 2.6420 -1.4837
C -1.9846 -0.9191 -0.4456
H -2.3091 -0.8361 -1.4778
H -0.4719 0.5126 -2.0704
C -2.7600 -1.6552 0.3758
C -0.0899 0.4807 -1.0539
C -2.4889 -1.8885 1.8033
H -3.6532 -2.1239 -0.0095
H 3.9892 2.1550 -3.3891
C -0.7657 -0.2192 -0.1181
H 1.5118 1.1771 0.2278
H -3.2576 -2.0323 4.3044
H 2.9244 3.6975 -1.7254
H 3.3266 2.5911 -0.4241
C 1.8005 1.8975 -1.7240
C 1.1325 1.2048 -0.7888
C -3.2777 -2.9518 3.7251
C 4.2244 2.0970 -2.3264
H -2.3463 -3.4894 3.8828
H -0.4051 -0.2669 0.8994

Structure: CC/C=C/C=C/C=C\C(=O)OC

26
C10H14O2
C -1.6798 0.6211 0.2033
C 0.7142 0.0563 0.7053
C -5.2097 0.1631 0.0962
H 0.3884 0.0498 -1.4345
H -3.8126 1.1374 -1.2338
H -0.7495 0.4707 2.1350
C 5.8149 -1.2113 -0.2845
C -0.5474 0.3791 1.0735
H 6.5744 -1.4235 -1.0278
H 1.4605 -0.0961 1.4693
H 5.6759 -2.0619 0.3779
C 3.5442 -0.6736 -0.2546
H -4.8691 -0.8485 -0.1193
H -3.0401 1.0048 1.7463
O 3.5941 -0.6471 0.9528
H -5.5126 0.1976 1.1426
O 4.6176 -0.9530 -1.0215
H -4.4815 2.1822 0.0076
C -2.8977 0.9358 0.6708
C -4.1000 1.1757 -0.1822
C 1.1373 -0.1026 -0.6676
H 6.0887 -0.3425 0.3084
H 2.5497 -0.5071 -2.1705
H -6.0874 0.3672 -0.5148
C 2.3709 -0.4219 -1.1088
H -1.5434 0.5484 -0.8691

Structure: CC/C=C/C=C\C=C/C(=O)OC